# Calculated electron affinities of radicals (isolated molecules, 298.15 K, ±2 kJ/mol)

radical: anion | electron affinity (kJ/mol)
COC(=O)[C](C)CCC=O: COC(=O)[C-](C)CCC=O | 163.9
C#CN1CC[C](C=O)CC1: C#CN1CC[C-](C=O)CC1 | 183.9
COC(=O)C(C)C[CH]C=O: COC(=O)C(C)C[CH-]C=O | 194.1
[C]#CN1CCC(C=O)CC1: [C-]#CN1CCC(C=O)CC1 | 209.8
C#Cc1ncncc1[N]C(=O)c1c([N+](=O)[O-])nnc2cnoc12: C#Cc1ncncc1[N-]C(=O)c1c([N+](=O)[O-])nnc2cnoc12 | 401.3
[C]#Cc1ncncc1NC(=O)c1c([N+](=O)[O-])nnc2cnoc12: [C-]#Cc1ncncc1NC(=O)c1c([N+](=O)[O-])nnc2cnoc12 | 443.5